Calculated proton affinities (isolated molecules, 298.15 K, ±0.6 kcal/mol)

ClCNCOc1cnnnc1

ion formed: atom, proton affinity (kcal/mol)
ClCNCOc1cn[nH+]nc1: N, 222.0
ClCNCOc1cnn[nH+]c1: N, 214.8
ClC[NH2+]COc1cnnnc1: N, 193.6

CN(C)C(O)(C#N)Cc1ccc([N+](=O)[O-])cc1

C[NH+](C)C(O)(C#N)Cc1ccc([N+](=O)[O-])cc1: N, 214.0

NCC(CC[N+](=O)[O-])C[N+](=O)[O-]

[NH3+]CC(CC[N+](=O)[O-])C[N+](=O)[O-]: N, 221.0

CC(C)(C)N1CCN(C2CC2)CC1

CC(C)(C)[NH+]1CCN(C2CC2)CC1: N, 237.5
CC(C)(C)N1CC[NH+](C2CC2)CC1: N, 232.9